Acidities (calculated, gas phase, 298.15 K, ±2 kJ/mol):

**NCCC(N)CC(=O)O**

| ion formed | atom | deprotonation enthalpy (kJ/mol) |
| --- | --- | --- |
| NCCC(N)CC(=O)[O-] | O | 1417.8 |
| NCCC(N)[CH-]C(=O)O | C | 1511.3 |
| [NH-]CCC(N)CC(=O)O | N | 1609.0 |

**O=S(=O)(Nc1ccccn1)c1ccccn1**

| ion formed | atom | deprotonation enthalpy (kJ/mol) |
| --- | --- | --- |
| O=S(=O)([N-]c1ccccn1)c1ccccn1 | N | 1404.9 |

**NCC(=O)C1CO1**

| ion formed | atom | deprotonation enthalpy (kJ/mol) |
| --- | --- | --- |
| N[CH-]C(=O)C1CO1 | C | 1503.2 |
| NCC(=O)[C-]1CO1 | C | 1566.5 |
| [NH-]CC(=O)C1CO1 | N | 1591.1 |

**CSCC(=O)CCCO**

| ion formed | atom | deprotonation enthalpy (kJ/mol) |
| --- | --- | --- |
| CS[CH-]C(=O)CCCO | C | 1449.4 |
| CSCC(=O)[CH-]CCO | C | 1466.9 |

**C#Cc1nc(S(C)(=O)=O)c[nH]1**

| ion formed | atom | deprotonation enthalpy (kJ/mol) |
| --- | --- | --- |
| C#Cc1nc(S(C)(=O)=O)c[n-]1 | N | 1357.0 |
| [C-]#Cc1nc(S(C)(=O)=O)c[nH]1 | C | 1486.1 |
| C#Cc1nc(S([CH2-])(=O)=O)c[nH]1 | C | 1530.3 |